**Calculated heats of reaction (isolated molecules, 298.15 K, ±3 kJ/mol)**

reaction: type | heat of reaction (kJ/mol) | ΔG (kJ/mol) | log10 K
C#CC1C(=O)NC(=O)C1CF + chlorine, ClCl ⇌ C#CC1(Cl)C(=O)NC(=O)C1CF + hydrogen chloride, Cl: chlorination of a saturated carbon | -93.7 | -90.0 | 15.8
C#CC1C(=O)NC(=O)C1CF + methane, C ⇌ acetylene, C#C + CC1C(=O)NC(=O)C1CF: exchange of groups with methane | 14.4 | 13.8 | -2.4
C#CC1C(=O)NC(=O)C1CF + methane, C ⇌ C#CC1C(=O)NC(=O)C1C + fluoromethane, CF: exchange of groups with methane | 20.2 | 14.3 | -2.5
C#CC1C(=O)NC(=O)C1CF + chlorine, ClCl ⇌ C#CC1C(=O)NC(=O)C1C(F)Cl + hydrogen chloride, Cl: chlorination of a saturated carbon | -122.6 | -119.4 | 20.9
C#CC1C(=O)NC(=O)C1OC + hydrogen, [H][H] ⇌ C=CC1C(=O)NC(=O)C1OC: hydrogenation of the C#C bond to C=C | -182.5 | -144.7 | 25.4
C#CC1C(=O)NC(=O)C1OC + chlorine, ClCl ⇌ C#CC1C(=O)NC(=O)C1OCCl + hydrogen chloride, Cl: chlorination of a saturated carbon | -133.1 | -129.4 | 22.7
C#CC1C(=O)NC(=O)C1OC + chlorine, ClCl ⇌ C#CC1C(=O)NC(=O)C1(Cl)OC + hydrogen chloride, Cl: chlorination of a saturated carbon | -122.1 | -119.1 | 20.9
C#CC1C(=O)NC(=O)C1OC + methane, C ⇌ acetylene, C#C + COC1C(=O)NC(=O)C1C: exchange of groups with methane | 8.3 | 8.4 | -1.5
C#CC1C(=O)NC(=O)C1[SiH3] + methane, C ⇌ acetylene, C#C + CC1C(=O)NC(=O)C1[SiH3]: exchange of groups with methane | 10.3 | 10.8 | -1.9
C#CC1C(=O)NC(=O)C1[SiH3] + chlorine, ClCl ⇌ C#CC1C(=O)NC(=O)C1([SiH3])Cl + hydrogen chloride, Cl: chlorination of a saturated carbon | -98.8 | -94.4 | 16.5
C#CC1C(=O)NC(=O)C1[SiH3] + chlorine, ClCl ⇌ C#CC1(Cl)C(=O)NC(=O)C1[SiH3] + hydrogen chloride, Cl: chlorination of a saturated carbon | -101.7 | -97.2 | 17.0
C#CC1C(=O)NC(=O)C1[SiH3] + hydrogen, [H][H] ⇌ C=CC1C(=O)NC(=O)C1[SiH3]: hydrogenation of the C#C bond to C=C | -180.4 | -142.5 | 25.0
C#CC1C(=O)NC(=O)C1c1ccc(Cl)cc1 + hydrogen, [H][H] ⇌ C=CC1C(=O)NC(=O)C1c1ccc(Cl)cc1: hydrogenation of the C#C bond to C=C | -179.2 | -142.5 | 25.0
C#CC1C(=O)NC(=O)C1c1ccc(Cl)cc1 + chlorine, ClCl ⇌ C#CC1C(=O)NC(=O)C1c1ccc(Cl)cc1Cl + hydrogen chloride, Cl: chlorination of the aromatic ring | -122.8 | -118.5 | 20.8
C#CC1C(=O)NC(=O)C1c1ccc(Cl)cc1 + nitric acid, O[N+](=O)[O-] ⇌ C#CC1C(=O)NC(=O)C1c1ccc(Cl)c([N+](=O)[O-])c1 + water, O: nitration of the aromatic ring with nitric acid | -94.4 | -87.5 | 15.3
C#CC1C(=O)NC(=O)C1c1ccc(Cl)cc1 + chlorine, ClCl ⇌ C#CC1C(=O)NC(=O)C1(Cl)c1ccc(Cl)cc1 + hydrogen chloride, Cl: chlorination of a saturated carbon | -102.1 | -98.0 | 17.2